# Proton affinities, calculated (gas phase, 298.15 K, from a machine-learned potential, ±0.6 kcal/mol)

## OCCc1cccc(-c2ccccc2)c1

| ion formed | atom | proton affinity (kcal/mol) |
| --- | --- | --- |
| [OH2+]CCc1cccc(-c2ccccc2)c1 | O | 195.9 |

## OCc1cccc(Br)c1

| ion formed | atom | proton affinity (kcal/mol) |
| --- | --- | --- |
| [OH2+]Cc1cccc(Br)c1 | O | 187.6 |

## OCc1cccc(CCc2ccccc2)c1

| ion formed | atom | proton affinity (kcal/mol) |
| --- | --- | --- |
| [OH2+]Cc1cccc(CCc2ccccc2)c1 | O | 203.3 |

## OCc1cccc(F)c1

| ion formed | atom | proton affinity (kcal/mol) |
| --- | --- | --- |
| [OH2+]Cc1cccc(F)c1 | O | 187.4 |

## [N-]=[N+]=Nc1cccc(CS)c1

| ion formed | atom | proton affinity (kcal/mol) |
| --- | --- | --- |
| [N-]=[N+]=Nc1cccc(C[SH2+])c1 | S | 191.0 |

## c1cc(CC2CO2)cc(-c2ccncc2)c1

| ion formed | atom | proton affinity (kcal/mol) |
| --- | --- | --- |
| c1cc(CC2CO2)cc(-c2cc[nH+]cc2)c1 | N | 231.7 |
| c1cc(CC2C[OH+]2)cc(-c2ccncc2)c1 | O | 198.6 |

## c1ccc(-c2cccc(CC3CO3)c2)cc1

| ion formed | atom | proton affinity (kcal/mol) |
| --- | --- | --- |
| c1ccc(-c2cccc(CC3C[OH+]3)c2)cc1 | O | 202.2 |

## C#CCC(=O)Nc1cccc(-c2ccccc2)c1

| ion formed | atom | proton affinity (kcal/mol) |
| --- | --- | --- |
| C#CCC(=[OH+])Nc1cccc(-c2ccccc2)c1 | O | 211.4 |

## C#CCC(=O)Nc1cccc(C#C)c1

| ion formed | atom | proton affinity (kcal/mol) |
| --- | --- | --- |
| C#CCC(=[OH+])Nc1cccc(C#C)c1 | O | 210.6 |

## C#CCC(=O)Nc1cccc(C(C)=O)c1

| ion formed | atom | proton affinity (kcal/mol) |
| --- | --- | --- |
| C#CCC(=[OH+])Nc1cccc(C(C)=O)c1 | O | 208.8 |
| C#CCC(=O)Nc1cccc(C(C)=[OH+])c1 | O | 208.6 |

## C#CCC(=O)Nc1cccc(C(F)(F)F)c1

| ion formed | atom | proton affinity (kcal/mol) |
| --- | --- | --- |
| C#CCC(=[OH+])Nc1cccc(C(F)(F)F)c1 | O | 205.3 |